Computed geometry and vibrations (gas phase, Å, at the energy minimum)

C[Si](C)(C)/C=C\[C@H](O)C=O, C7H14O2Si

Harmonic vibrations (cm^-1): 32, 55, 85, 112, 138, 147, 162, 168, 181, 205, 220, 234, 284, 317, 378, 452, 458, 547, 600, 677, 686, 700, 706, 717, 761, 781, 792, 843, 865, 865, 880, 1006, 1019, 1058, 1160, 1224, 1260, 1289, 1292, 1299, 1321, 1382, 1391, 1428, 1458, 1459, 1461, 1470, 1472, 1477, 1645, 1770, 2987, 3008, 3026, 3027, 3030, 3106, 3108, 3111, 3111, 3112, 3112, 3117, 3143, 3713
Zero-point energy: 123.1 kcal/mol
Entropy at 298.15 K (vibrations below 60 cm^-1 counted as 60): 486.7 J/(mol K)
Rotational constants (GHz): 1.993, 0.575, 0.545

24
C[Si](C)(C)/C=C\[C@H](O)C=O C7H14O2Si
C 1.1406 1.9245 -0.4071
H 0.7344 2.5442 -1.2071
Si -0.2361 1.0991 0.5487
C -1.3735 2.3984 1.2547
C 0.3887 -2.9273 -0.4330
C 0.4785 0.0866 1.9513
H -2.1888 1.9452 1.8204
H 1.8210 1.2049 -0.8630
O 0.7054 -4.0034 -0.8793
H 1.1038 -2.9249 -2.5603
H 1.7276 2.5673 0.2512
C -0.9059 -1.0307 -1.3131
H 0.0325 -2.8070 0.6012
H 1.2086 -0.6462 1.6050
H 0.9850 0.7379 2.6660
H -0.3065 -0.4487 2.4874
C 0.4545 -1.6691 -1.2758
H -2.3127 0.3472 -0.7262
O 0.9078 -1.9777 -2.5643
H 1.1614 -0.9979 -0.7726
H -1.8137 3.0066 0.4632
C -1.2768 0.0397 -0.5983
H -1.6029 -1.5355 -1.9753
H -0.8329 3.0667 1.9265

COC(=O)CCc1oc2c(c1O)CC2(C)C, C12H16O4

Harmonic vibrations (cm^-1): 21, 36, 55, 91, 108, 139, 160, 167, 183, 215, 232, 262, 278, 284, 292, 311, 344, 375, 392, 442, 496, 543, 563, 580, 603, 621, 668, 684, 702, 706, 814, 842, 858, 919, 932, 961, 962, 978, 1012, 1025, 1031, 1070, 1094, 1130, 1170, 1186, 1203, 1214, 1220, 1236, 1254, 1260, 1281, 1300, 1336, 1380, 1399, 1403, 1410, 1418, 1465, 1472, 1484, 1488, 1489, 1494, 1498, 1508, 1508, 1514, 1523, 1613, 1690, 1769, 3026, 3029, 3050, 3056, 3057, 3069, 3101, 3102, 3105, 3111, 3114, 3114, 3115, 3153, 3186, 3681
Zero-point energy: 166.5 kcal/mol
Entropy at 298.15 K (vibrations below 60 cm^-1 counted as 60): 532.8 J/(mol K)
Rotational constants (GHz): 1.063, 0.265, 0.262

32
COC(=O)CCc1oc2c(c1O)CC2(C)C C12H16O4
H 1.1777 -1.9881 1.5740
H -2.4502 -3.2325 -0.0475
H -1.7727 -1.3209 4.0425
O -2.6884 -2.0568 2.3296
H -2.4697 -1.4829 -0.1000
C -2.5174 -2.0573 3.7541
H 0.6360 4.3930 -1.1774
O 1.8392 -1.3857 1.2031
O -0.1634 -0.0854 -1.4969
H 1.0466 2.5546 -3.6549
C -1.5839 -2.3228 1.6317
H -0.6550 3.4284 -1.8957
O -0.5163 -2.5488 2.1575
C -0.5608 -2.3533 -0.6656
C 1.5717 0.6376 -0.2401
H 3.2454 2.0452 -0.6642
C 1.1618 2.3270 -1.5113
H 2.3058 3.5268 -2.8914
H 2.5320 1.7815 -3.0908
C 0.7133 0.9070 -1.2250
C 0.1570 3.4130 -1.1678
C 0.2042 -1.0838 -0.5909
H -0.2723 3.2458 -0.1803
H 2.0749 2.6648 0.5301
H -0.8069 -2.5516 -1.7089
C 1.8020 2.5593 -2.8686
H -2.2010 -3.0398 4.0933
C 1.2453 -0.6819 0.2114
C -1.8494 -2.3419 0.1519
C 2.2058 2.0220 -0.3397
H -3.4889 -1.8039 4.1607
H 0.0775 -3.1685 -0.3231

N#C[C@H]1[C@H](Br)CC[C@@H]1C(=O)Oc1ncccn1, C11H10BrN3O2

Harmonic vibrations (cm^-1): 11, 19, 29, 60, 63, 109, 116, 160, 177, 234, 248, 298, 318, 327, 417, 444, 484, 511, 529, 555, 622, 640, 658, 704, 735, 751, 815, 834, 866, 893, 910, 933, 963, 981, 1005, 1010, 1012, 1018, 1056, 1065, 1097, 1113, 1118, 1163, 1190, 1210, 1217, 1235, 1255, 1280, 1303, 1310, 1316, 1329, 1346, 1355, 1399, 1452, 1474, 1488, 1507, 1618, 1625, 1822, 2288, 3038, 3079, 3084, 3107, 3130, 3141, 3150, 3189, 3192, 3230
Zero-point energy: 126.4 kcal/mol
Entropy at 298.15 K (vibrations below 60 cm^-1 counted as 60): 529.3 J/(mol K)
Rotational constants (GHz): 0.654, 0.204, 0.174

27
N#C[C@H]1[C@H](Br)CC[C@@H]1C(=O)Oc1ncccn1 C11H10BrN3O2
C 0.9641 3.9395 2.6918
O 0.9123 0.3659 0.8752
H -0.9589 3.3132 3.4473
C 0.9197 1.6066 1.4813
N 1.0252 -2.2967 -4.0417
C 0.2812 0.3234 -0.3288
Br -3.1773 -1.1372 -1.2532
C 0.2978 -1.0871 -0.8555
C -0.3585 -2.0911 0.1235
H 2.8849 4.1324 1.7263
H -1.0583 -1.5703 0.7753
O -0.1976 1.2844 -0.8574
H 1.3446 -1.3504 -1.0062
H -0.8225 -0.2335 -2.5296
C -0.1033 3.0662 2.8337
C -0.4794 -1.2097 -2.1919
N -0.1363 1.8780 2.2260
H -2.0035 -2.6922 -2.7716
H 0.9801 4.8986 3.1847
C 2.0104 3.5169 1.8873
C -1.1117 -3.0577 -0.7865
H -1.8913 -3.6180 -0.2774
H -0.4162 -3.7676 -1.2427
C 0.3636 -1.7975 -3.2348
N 1.9997 2.3338 1.2675
H 0.3794 -2.5832 0.7503
C -1.6482 -2.1665 -1.8927

N#C[C@@H]1[C@H](C(=O)Oc2ncccn2)CC[C@H]1Br, C11H10BrN3O2

Harmonic vibrations (cm^-1): 19, 22, 39, 47, 81, 100, 111, 115, 165, 218, 258, 290, 313, 323, 417, 434, 479, 510, 520, 591, 626, 641, 656, 724, 750, 774, 808, 819, 834, 859, 896, 922, 945, 983, 1005, 1011, 1012, 1021, 1057, 1078, 1097, 1117, 1118, 1170, 1189, 1205, 1219, 1232, 1248, 1293, 1296, 1306, 1312, 1340, 1345, 1356, 1387, 1451, 1474, 1490, 1513, 1618, 1625, 1832, 2288, 3057, 3083, 3089, 3121, 3132, 3144, 3148, 3189, 3192, 3228
Zero-point energy: 126.3 kcal/mol
Entropy at 298.15 K (vibrations below 60 cm^-1 counted as 60): 532.1 J/(mol K)
Rotational constants (GHz): 0.892, 0.168, 0.161

27
N#C[C@@H]1[C@H](C(=O)Oc2ncccn2)CC[C@H]1Br C11H10BrN3O2
O 0.3923 0.5922 -0.9577
O 1.4294 -0.5508 0.6916
H -2.0720 -1.3822 2.8938
H -2.3467 0.7901 -0.2311
C -1.9648 -1.2265 0.1519
H -3.8535 -0.2514 1.7097
N 1.1315 -0.6599 -2.7091
H -0.6228 1.7247 1.0707
C 3.5058 0.6597 -2.5302
H 1.9007 -1.6966 -4.3098
H -0.3164 1.0337 3.2520
N -1.9459 -2.3427 -0.1503
H 4.4300 1.2112 -2.4234
C -2.0018 0.1727 0.5945
Br -3.3518 2.1271 2.1573
C 3.3455 -0.3029 -3.5157
N 2.5352 0.9621 -1.6662
C -2.0248 -0.2930 2.9480
C -2.9025 0.2545 1.8331
C 0.5272 0.1399 0.3227
H 4.1361 -0.5392 -4.2101
C 2.1158 -0.9398 -3.5677
C -0.6303 0.6375 1.1474
C 1.4216 0.2674 -1.8174
H -2.3719 0.0097 3.9315
H 0.1347 -0.5927 2.7631
C -0.6008 0.1951 2.6214

O=C(c1ccccc1)C1CCOCC1, C12H14O2

Harmonic vibrations (cm^-1): 28, 58, 88, 121, 174, 222, 250, 267, 317, 379, 409, 424, 446, 475, 500, 567, 624, 669, 693, 706, 782, 827, 842, 844, 864, 900, 932, 952, 998, 1002, 1008, 1015, 1019, 1040, 1050, 1072, 1105, 1130, 1143, 1175, 1176, 1197, 1201, 1238, 1273, 1296, 1307, 1327, 1332, 1348, 1356, 1373, 1387, 1414, 1425, 1478, 1482, 1492, 1502, 1512, 1529, 1629, 1648, 1736, 2968, 2972, 3024, 3042, 3057, 3094, 3108, 3109, 3115, 3184, 3193, 3202, 3209, 3214
Zero-point energy: 149.1 kcal/mol
Entropy at 298.15 K (vibrations below 60 cm^-1 counted as 60): 450.6 J/(mol K)
Rotational constants (GHz): 1.698, 0.369, 0.326

28
O=C(c1ccccc1)C1CCOCC1 C12H14O2
H -2.9139 -0.4916 -1.1687
C -3.2732 0.6137 1.1580
H -1.0226 -0.8314 0.5332
H -1.6656 0.3995 2.5710
H -1.0312 1.8877 -0.8364
C 2.9607 0.2183 0.3356
H 5.0160 -0.1117 -0.1677
H -3.9707 1.0908 1.8425
C 2.4249 -2.0292 -1.2105
C -2.7118 0.5871 -1.1095
C 3.7330 -1.5853 -1.0593
C -1.2366 0.8151 -0.8253
O -3.5341 1.1690 -0.1191
C -1.8363 0.8460 1.5903
H 3.1454 1.0914 0.9445
C 1.3824 -1.3472 -0.5928
H -1.6493 1.9153 1.6827
C -0.8839 0.2542 0.5599
H 4.5425 -2.1142 -1.5419
O 0.8595 1.4286 1.6765
H 0.3715 -1.7060 -0.7199
C 3.9993 -0.4586 -0.2853
H -0.6335 0.3506 -1.6068
H 2.2149 -2.9049 -1.8078
C 1.6422 -0.2187 0.1865
H -3.0022 1.0417 -2.0542
H -3.4930 -0.4628 1.1377
C 0.5656 0.5525 0.8872